Computed reaction enthalpies from bond strengths (isolated molecules, 298.15 K, bond dissociation enthalpies in kJ/mol, ±2 kJ/mol)

CCCC(=N)OC + OO → CCCC(=NO)OC + O; broken N-H in CCCC(=N)OC 410.0, O-O in OO 209.5; formed N-O in CCCC(=NO)OC 260.6, H-O in O 496.4; ΔH 619.5 - 757.0 = -137.5 kJ/mol

CN(C)CC(=N)C(N)=O + C → CCN(C)C + N=CC(N)=O; broken C-C in CN(C)CC(=N)C(N)=O 364.8, C-H in C 438.0; formed C-C in CCN(C)C 339.8, C-H in N=CC(N)=O 420.1; ΔH 802.8 - 759.9 = 42.9 kJ/mol

COC(=N)CC(F)(F)F + OO → N=C(O)CC(F)(F)F + COO; broken C-O in COC(=N)CC(F)(F)F 410.1, O-O in OO 209.5; formed C-O in N=C(O)CC(F)(F)F 446.8, O-O in COO 184.3; ΔH 619.6 - 631.1 = -11.5 kJ/mol

COC(=N)CCC(C)=O + Br → CC(=O)Br + CCC(=N)OC; broken C-C in COC(=N)CCC(C)=O 350.9, Br-H in Br 364.7; formed C-Br in CC(=O)Br 290.0, C-H in CCC(=N)OC 423.2; ΔH 715.6 - 713.2 = 2.4 kJ/mol